Bond strengths of CC(N)(C#N)C1CO1 (computed, isolated molecules, 298.15 K, machine-learned potential, ±0.02 eV)

bond: radicals formed | bond dissociation enthalpy (eV)
C-C: methyl radical, [CH3] + N#C[C](N)C1CO1 | 3.135
C-N: C[C](C#N)C1CO1 + amino radical, [NH2] | 3.320
C-C: C[C](N)C#N + [CH]1CO1 | 3.464
C-H: [CH2]C(N)(C#N)C1CO1 + hydrogen atom, [H] | 4.493
N-H: CC([NH])(C#N)C1CO1 + hydrogen atom, [H] | 4.502
C-H: CC(N)(C#N)[C]1CO1 + hydrogen atom, [H] | 4.528
C-H: CC(N)(C#N)C1[CH]O1 + hydrogen atom, [H] | 4.556
C-C: C[C](N)C1CO1 + [C]#N | 4.688